# Vibrations of CO[C@H]1O[C@@](SC)(B(O)O)[C@H](NC(C)=O)[C@H](C(C)(C)C)S1, C12H24BNO5S2 (computed, isolated molecules, harmonic)

Harmonic vibrations (cm^-1): 45, 48, 53, 59, 67, 72, 78, 89, 106, 118, 129, 136, 164, 175, 195, 202, 211, 220, 227, 246, 258, 259, 275, 287, 290, 313, 332, 344, 346, 387, 401, 418, 437, 459, 473, 496, 504, 517, 557, 572, 604, 631, 636, 650, 668, 725, 738, 743, 786, 822, 894, 944, 950, 956, 966, 969, 982, 994, 997, 1012, 1021, 1034, 1044, 1056, 1058, 1065, 1070, 1095, 1126, 1141, 1171, 1186, 1202, 1229, 1251, 1265, 1276, 1291, 1327, 1329, 1342, 1355, 1366, 1377, 1391, 1402, 1404, 1408, 1433, 1435, 1476, 1477, 1478, 1486, 1492, 1495, 1496, 1496, 1498, 1509, 1516, 1518, 1530, 1550, 1734, 3021, 3023, 3026, 3034, 3043, 3052, 3053, 3087, 3095, 3098, 3099, 3103, 3110, 3111, 3119, 3127, 3137, 3138, 3150, 3155, 3163, 3623, 3833, 3842
Zero-point energy: 10.128 eV
Entropy at 298.15 K (vibrations below 60 cm^-1 counted as 60): 699.1 J/(mol K)
Rotational constants (GHz): 0.304, 0.296, 0.205